Calculated proton affinities of CC(C)c1ccsn1 (isolated molecules, 298.15 K, ±1.9 kJ/mol):

ion formed        atom  proton affinity (kJ/mol)
CC(C)c1ccs[nH+]1  N     908